Geometry (computed, gas phase, Å, at the energy minimum):

CCO[C@@H]([C@@H](F)Oc1cc(Cl)sn1)N(C)C, C9H14ClFN2O2S

Rotational constants (GHz): 0.788, 0.186, 0.166

30
CCO[C@@H]([C@@H](F)Oc1cc(Cl)sn1)N(C)C C9H14ClFN2O2S
H 1.3828 0.3684 2.7006
N 1.9704 2.3205 -1.5071
C 0.3649 -0.0391 2.7477
C 1.0153 0.2423 -0.0894
H 0.1896 -0.3944 3.7621
O -1.2362 -0.0657 0.2643
C 1.3974 1.3234 -2.1287
O 0.8968 0.2497 -1.4795
H 0.0266 -1.6458 -0.1655
H -0.3480 0.7551 2.5365
H 0.9129 -2.6270 3.0468
N 0.1518 -1.1369 1.8208
H 0.8517 0.6372 -4.1740
C 1.2979 1.3876 -3.5449
H -2.3627 -1.4055 1.3518
Cl 2.0055 3.1250 -5.5602
H -3.5948 0.4321 -0.7667
C -3.6015 -0.0553 0.2061
H 0.8596 -3.0373 1.3320
H -3.6363 0.7129 0.9761
F 2.2742 -0.1988 0.2365
C 1.8605 2.5559 -3.9603
H -2.3198 -1.6845 -0.3968
S 2.4441 3.4439 -2.6184
H 2.1230 -1.9540 1.9414
H -4.4999 -0.6652 0.2848
C -2.3723 -0.9120 0.3786
C -0.0203 -0.7392 0.4502
H 0.8963 1.2449 0.3140
C 1.0706 -2.2381 2.0411

CCO[C@@H]([C@H](F)Oc1cc(Cl)sn1)N(C)C, C9H14ClFN2O2S

Rotational constants (GHz): 1.027, 0.180, 0.170

30
CCO[C@@H]([C@H](F)Oc1cc(Cl)sn1)N(C)C C9H14ClFN2O2S
H -0.9288 2.0210 0.6850
H 1.5659 0.4321 0.2355
C -3.1174 1.2542 -3.6389
O -0.5218 0.5939 -1.3499
N -1.9559 -0.6921 -2.6668
Cl -4.1659 2.2595 -4.5296
H 0.7102 2.1244 1.3493
C 2.2321 -1.5180 1.8375
C 0.1209 -0.5835 -0.9480
C -1.3443 -0.5139 1.5796
H -1.8705 2.6507 -2.5255
H -0.6663 1.9197 2.4343
H -1.7810 -0.2616 2.5450
O 1.3024 -1.5604 0.7603
H -1.1554 -1.5852 1.5596
C -1.5162 0.4688 -2.2573
H 2.2998 -2.5456 2.1885
H -0.5742 -1.4185 -0.9144
C -0.2582 1.6396 1.4631
H -2.0793 -0.2645 0.8017
C -2.1361 1.6379 -2.7754
H 1.8235 -0.9061 2.6440
H 4.2941 -1.0888 2.2375
C 0.7776 -0.3101 0.4002
S -3.1864 -0.4528 -3.7380
H 3.5657 0.0205 1.0844
C 3.5963 -1.0202 1.4034
F 1.0841 -0.8800 -1.8721
H 3.9758 -1.6217 0.5799
N -0.0906 0.2009 1.4272

CCOC(C)(C)[C@@H]1CCS[C@@H]2CCCC[C@H]12, C14H26OS

Rotational constants (GHz): 0.775, 0.338, 0.273

42
CCOC(C)(C)[C@@H]1CCS[C@@H]2CCCC[C@H]12 C14H26OS
C -3.4761 -0.7250 -0.7039
C 3.7855 0.7776 0.8966
C -0.4752 -0.1691 0.1090
C -1.1772 0.1630 -2.3591
H 0.9391 -0.5220 2.3915
H -0.2061 0.5584 -2.6490
H 1.6296 1.6730 -0.6326
H -4.0019 -1.8211 1.0640
C 1.4671 0.1491 1.7078
H -0.0932 -2.7236 -0.8362
O -2.2883 -1.4664 -0.9283
C -0.1818 -1.9982 -1.6442
C -3.9030 -0.7835 0.7503
H -1.1944 2.6747 1.9900
H -3.3790 0.3066 -1.0412
H -4.8673 -0.2902 0.8796
H 1.3693 -1.2525 0.1519
H 3.6334 1.8472 1.0568
H -3.1788 -0.2985 1.4031
H 3.2366 0.2747 2.9327
C 1.0612 -0.2077 0.2680
C 2.9716 -0.0141 1.9143
H 3.9300 1.0110 -1.2456
H -1.8125 1.0130 -2.1210
H -1.2195 0.9922 2.5189
H 4.8483 0.5804 1.0436
H 3.2057 -1.0780 1.8101
H -0.6799 -2.4833 -2.4815
C 1.8705 0.6134 -0.7371
H -0.8590 -0.8267 0.8987
S 0.9927 1.8383 2.1801
H 3.6212 -0.6335 -0.7151
H 0.8137 -1.6927 -1.9590
H -2.1027 1.2554 0.2176
H -0.5868 1.9576 -0.3093
C -1.0254 1.2352 0.3811
H 1.6142 0.3226 -1.7553
C -1.0317 -0.8152 -1.1977
H -4.2474 -1.1876 -1.3229
H -1.6068 -0.3593 -3.2134
C -0.7656 1.6897 1.8100
C 3.3699 0.4150 -0.5236

CCOC(C)(C)[C@@H]1CCS[C@H]2CCCC[C@@H]21, C14H26OS

Rotational constants (GHz): 0.630, 0.401, 0.281

42
CCOC(C)(C)[C@@H]1CCS[C@H]2CCCC[C@@H]21 C14H26OS
C 1.4590 -3.4057 -1.5580
H 2.7776 2.1336 -0.9547
H 1.0668 3.6853 0.1642
C -0.3977 2.1234 0.0704
H 0.2561 2.6453 -2.5910
H 0.9011 -0.8708 1.2802
O -0.1721 -1.9370 -0.7155
H -1.6284 -0.0506 -1.3594
H -0.8154 -2.6891 1.9390
S -1.1451 2.7390 1.6077
H 1.9909 -2.5817 -2.0303
H 2.4643 1.5184 -2.5702
H -1.2005 1.8224 -0.6016
H 0.2358 -3.7623 0.1740
C 1.2692 0.5994 -1.0282
C 1.0080 2.9479 -1.8561
H 1.4786 -2.5294 0.4024
C -2.0377 -0.6008 -0.5164
H 2.1749 -4.1887 -1.3112
C 0.7504 -2.9282 -0.3116
C 0.3208 3.3222 -0.5489
C -1.6251 1.1967 2.4137
H 1.5216 3.8187 -2.2662
H 0.3533 0.6535 2.9577
H -2.6718 -1.3925 -0.9144
H 0.7386 -3.8025 -2.2708
H -2.5223 0.7886 1.9510
H 1.3565 1.3649 0.9523
C 0.5774 0.9600 0.2911
H -1.8906 1.4872 3.4300
H -2.0046 -3.0513 0.6769
C -1.5464 -2.2519 1.2589
H -0.3947 4.1320 -0.7044
H 0.5421 0.2129 -1.7431
C -0.4878 0.1895 2.4373
H -2.6518 0.0706 0.0782
C 1.9847 1.8015 -1.6319
C 0.0198 -0.2607 1.0584
C -0.9213 -1.2416 0.2985
H -0.7855 -0.6742 3.0318
H -2.3248 -1.7808 1.8572
H 1.9761 -0.2134 -0.8470

CCOC(C)(C)[C@@H]1CN(C)[C@@](C(=O)Br)(C(F)(F)F)[C@@H]1C, C13H21BrF3NO2

Rotational constants (GHz): 0.364, 0.222, 0.172

41
CCOC(C)(C)[C@@H]1CN(C)[C@@](C(=O)Br)(C(F)(F)F)[C@@H]1C C13H21BrF3NO2
C 1.5644 1.0542 -0.6148
C 2.9460 -2.7209 1.0075
F -2.4542 2.9261 -2.5287
H -0.4856 -1.9062 3.1855
C 0.5611 0.5097 2.6388
C 0.0401 1.6032 -2.8939
H -1.8227 -0.9170 2.6149
O 0.3080 2.6031 -3.4579
N -1.6766 0.3197 -1.5884
C -0.9298 -1.4562 2.2988
H 2.3757 -3.4708 0.4628
H -3.4569 -0.4051 -2.3858
H -2.5653 0.6807 -3.4460
H -1.2234 -2.2535 1.6185
C 0.0534 -0.5041 1.6151
C -2.4579 -0.1231 -2.7224
H -1.5228 0.7216 0.9418
C 2.0295 -1.8877 1.8719
H 0.0306 2.2574 0.2190
C -0.8094 1.4521 -1.6067
H 1.5102 -2.5227 2.5958
F -2.4165 2.6924 -0.3904
H 0.9800 0.0113 3.5117
C 0.0880 1.3122 -0.3195
H -2.0053 -0.9801 -3.2284
F -0.8850 3.8363 -1.3620
H 1.7366 0.0851 -1.0691
H 1.3206 1.1659 2.2194
C -1.6455 2.7470 -1.4801
H -0.5011 -1.3640 -1.0136
H -0.2719 1.1247 2.9793
C -1.2481 -0.6644 -0.6176
H 1.9569 1.8314 -1.2723
H 3.4611 -2.0897 0.2858
H -2.1145 -1.2356 -0.2819
H 2.1369 1.0867 0.3074
C -0.6712 0.2196 0.4770
O 1.1087 -1.2485 1.0080
H 2.6083 -1.1465 2.4311
H 3.6905 -3.2257 1.6216
Br 0.6573 -0.1183 -3.6325